## Proton affinities, calculated (gas phase, 298.15 K, ±3 kJ/mol)

### C[Si](C)(CCN)C1CC1

ion formed: atom | proton affinity (kJ/mol)
- C[Si](C)(CC[NH3+])C1CC1: N | 956.5

### C[Si](C)(CCc1nnno1)CS(=O)(=O)NC12CCCSC1CC2

- C[Si](C)(CCc1nnno1)CS(=O)(=O)NC12CCC[SH+]C1CC2: S | 930.1
- C[Si](C)(CCc1[nH+]nno1)CS(=O)(=O)NC12CCCSC1CC2: N | 929.7
- C[Si](C)(CCc1nnno1)CS(=O)(=[OH+])NC12CCCSC1CC2: O | 874.1
- C[Si](C)(CCc1n[nH+]no1)CS(=O)(=O)NC12CCCSC1CC2: N | 849.3
- C[Si](C)(CCc1nn[nH+]o1)CS(=O)(=O)NC12CCCSC1CC2: N | 806.6

### C[Si](C)(CNO)C1CC1

- C[Si](C)(C[NH2+]O)C1CC1: N | 916.1

### C[Si](C)(CNO)n1cc2c(n1)CCCN2

- C[Si](C)(CNO)n1cc2c([nH+]1)CCCN2: N | 997.5
- C[Si](C)(C[NH2+]O)n1cc2c(n1)CCCN2: N | 978.7
- C[Si](C)(CNO)n1cc2c(n1)CCC[NH2+]2: N | 933.3

### C[Si](C)(CNS(=O)(=O)c1ccccc1)c1cncs1

- C[Si](C)(CNS(=O)(=O)c1ccccc1)c1c[nH+]cs1: N | 956.8
- C[Si](C)(CNS(=O)(=[OH+])c1ccccc1)c1cncs1: O | 846.0

### C[Si](C)(CO)C1CCC(NS(=O)(=O)c2cc(Br)[nH]n2)CN1

- C[Si](C)(CO)C1CCC(NS(=O)(=O)c2cc(Br)[nH]n2)C[NH2+]1: N | 1032.2
- C[Si](C)(CO)C1CCC(NS(=O)(=[OH+])c2cc(Br)[nH]n2)CN1: O | 869.7

### C[Si](C)(CO)C1CCCC(N)CCN1

- C[Si](C)(CO)C1CCCC(N)CC[NH2+]1: N | 1038.7

### C[Si](C)(COC(F)(F)F)N1CCC2CCC21

- C[Si](C)(COC(F)(F)F)[NH+]1CCC2CCC21: N | 963.0

### C[Si](C)(CS(C)(=O)=O)c1cc(CN)[nH]n1

- C[Si](C)(CS(C)(=O)=O)c1cc(CN)[nH][nH+]1: N | 999.5
- C[Si](C)(CS(C)(=O)=O)c1cc(C[NH3+])[nH]n1: N | 958.3

### C[Si](C)(CS)C(CO)(Cc1occ2ccccc12)C1(S)NCC1Br

- C[Si](C)(CS)C(CO)(Cc1occ2ccccc12)C1(S)[NH2+]CC1Br: N | 969.2
- C[Si](C)(C[SH2+])C(CO)(Cc1occ2ccccc12)C1(S)NCC1Br: S | 855.0

### C[Si](C)(CS)c1c(N(CC(O)F)c2nnon2)nsc1S

- C[Si](C)(CS)c1c(N(CC(O)F)c2nnon2)[nH+]sc1S: N | 918.4
- C[Si](C)(C[SH2+])c1c(N(CC(O)F)c2nnon2)nsc1S: S | 852.4
- C[Si](C)(CS)c1c(N(CC(O)F)c2nno[nH+]2)nsc1S: N | 851.4
- C[Si](C)(CS)c1c(N(CC(O)F)c2non[nH+]2)nsc1S: N | 838.0
- C[Si](C)(CS)c1c([NH+](CC(O)F)c2nnon2)nsc1S: N | 833.0
- C[Si](C)(CS)c1c(N(CC(O)F)c2nnon2)nsc1[SH2+]: S | 774.9
- C[Si](C)(CS)c1c(N(CC(O)F)c2n[nH+]on2)nsc1S: N | 768.8

### C[Si](C)(CS)c1n[nH]c2c1CNC(S(N)(=O)=O)C2CO

- C[Si](C)(CS)c1[nH+][nH]c2c1CNC(S(N)(=O)=O)C2CO: N | 984.8
- C[Si](C)(CS)c1n[nH]c2c1C[NH2+]C(S(N)(=O)=O)C2CO: N | 941.5
- C[Si](C)(CS)c1n[nH]c2c1CNC(S(N)(=O)=[OH+])C2CO: O | 858.3